**Geometry, computed (isolated molecules, Å, at the energy minimum)**

NC/C=C/C=C\C=C\C(F)F, C8H11F2N

Rotational constants (GHz): 2.134, 0.321, 0.295

22
NC/C=C/C=C\C=C\C(F)F
C -3.4905 -1.2058 1.6628
F -4.1593 -2.3482 1.3360
C 2.2964 0.8133 -0.9825
C -1.0832 -0.9150 1.2150
H 2.9230 1.4194 -2.9069
H 0.2453 0.6438 -0.6641
H 0.8736 2.7495 -3.2795
C 2.2441 1.7797 -2.1238
C 0.3239 -1.1720 1.4442
H -1.3570 -0.2155 0.4338
C 1.3434 -0.6228 0.7506
F -4.0914 -0.7266 2.7888
H 0.5583 -1.8644 2.2434
C -2.0610 -1.4962 1.9219
H 2.3527 -0.9028 1.0304
H -3.6464 -0.4830 0.8631
N 0.8831 2.0089 -2.5926
H 2.6513 2.7373 -1.7897
H -1.8528 -2.2024 2.7160
H 0.5316 1.1791 -3.0530
C 1.2260 0.3167 -0.3468
H 3.2889 0.5069 -0.6672

CN(C)n1ccc(=O)cc1, C7H10N2O

Rotational constants (GHz): 3.500, 0.804, 0.751

20
CN(C)n1ccc(=O)cc1
H 2.1832 1.1043 0.7570
C -0.7618 2.1165 -0.4838
N 0.1545 1.3668 0.3657
H 1.6924 2.7516 0.3342
H 0.0221 -2.5283 -1.9718
C 0.1026 -0.6918 -0.9331
H -0.6414 3.1733 -0.2569
C 1.5491 1.6983 0.1043
C -0.5419 -2.8119 0.1245
H 1.8444 1.5267 -0.9376
H -0.5662 -0.0751 2.2409
O -0.7491 -4.0221 0.0677
H -1.7816 1.8193 -0.2546
H -1.0086 -2.5347 2.2442
H 0.4194 -0.0924 -1.7734
C -0.4619 -0.6959 1.3645
C -0.1172 -2.0237 -1.0278
C -0.6964 -2.0289 1.3434
N -0.0660 -0.0199 0.2466
H -0.5755 1.9679 -1.5540

C=C[C@H]1CNC[C@]23[C@@H](CCC[C@H]2O[C@@H](C(F)F)[C@H]3C)C1, C16H25F2NO

Rotational constants (GHz): 0.640, 0.215, 0.199

45
C=C[C@H]1CNC[C@]23[C@@H](CCC[C@H]2O[C@@H](C(F)F)[C@H]3C)C1
O -1.6306 1.3304 2.0395
C -1.0971 -0.9842 2.2667
H -1.7116 1.9445 -1.0500
H 2.1670 0.0408 1.7876
H 0.3846 -1.6869 -3.5786
C 0.6662 -0.0867 0.2485
C -1.0223 1.8490 -0.2085
H 3.7790 -2.1905 -2.8451
H -2.5032 -0.0670 -1.2037
H 0.3694 -0.2437 3.6732
C 0.3536 -0.7142 2.6915
H 1.5651 -3.8826 -1.5744
C -1.5036 -0.4913 -1.0658
H 0.2880 -2.2512 0.1502
C -1.8039 2.3162 1.0472
H -2.6723 -0.1480 1.0699
H -0.4938 -2.5743 -2.3507
H 0.8764 -1.6662 2.7921
H 1.9526 -1.7834 0.3837
H -1.6565 -1.5234 -0.7392
H -0.3878 0.3348 -2.5760
H -0.0582 3.6995 -0.7547
H 0.8845 1.2286 1.9386
H -1.1732 -1.9352 1.7358
C 1.3385 -1.6917 -1.6556
H -2.8693 2.3876 0.7882
H -2.0516 3.8057 2.5923
C 1.0411 -1.5216 -0.1601
F -0.1527 3.7134 2.0430
C -1.4601 3.6375 1.6935
C 1.0893 0.1867 1.6944
H 1.9918 -0.8667 -1.9626
H 0.6421 2.2783 -1.5118
C 0.0792 -1.6595 -2.5315
C 0.2153 2.6604 -0.5836
C -0.8202 0.3095 0.0511
C 2.0674 -2.9772 -1.9049
H 1.2710 0.5561 -0.3914
N -0.8342 -0.5448 -2.3536
H 3.7308 -4.0294 -2.6654
F -1.7102 4.6502 0.8191
C 3.2540 -3.0734 -2.5030
H 0.9882 2.6404 0.1791
H -1.7485 -1.0634 3.1369
C -1.6342 0.0870 1.3481

C=C[C@H]1CNC[C@@]23[C@H](CCC[C@@H]2O[C@@H](C(F)F)[C@@H]3C)C1, C16H25F2NO

Rotational constants (GHz): 0.628, 0.217, 0.194

45
C=C[C@H]1CNC[C@@]23[C@H](CCC[C@@H]2O[C@@H](C(F)F)[C@@H]3C)C1
H 0.7491 2.9884 0.6426
C 1.2658 -0.9643 2.5131
H -1.8459 -1.2192 -5.5934
H -0.4669 -3.0991 2.1217
C -0.9960 0.0618 -2.4562
H -0.7321 0.2016 -5.1981
H 1.9513 -1.6900 2.0623
H 0.5237 -1.4009 -2.1932
H -0.3460 0.8005 -2.9263
H 2.0348 0.6708 -1.9433
H -1.7703 1.2528 1.5075
H -2.8905 0.0703 -1.4460
C -0.1046 -1.0028 1.8339
H 3.1224 1.1010 0.2912
C 0.7128 -0.1496 -0.4688
F 0.3396 -0.4402 4.6263
H -1.4469 -2.3926 0.8448
C -0.1534 -0.8413 -1.5421
C 1.2367 -1.2454 4.0009
C -1.4687 0.6951 0.6177
H 0.7348 1.7594 -1.4718
H 0.1265 1.5455 2.5096
H 0.2655 -2.7269 0.5637
H -0.8530 -0.7266 2.5836
C 1.4982 2.2953 1.0329
H -0.8141 -1.5823 -1.0887
H 1.4860 -0.8756 -0.1904
C 0.7842 1.1573 1.7216
C -2.1143 0.8029 -1.7239
H -2.3359 2.2557 -0.3386
O 1.7901 0.3363 2.3328
C -0.0378 0.1928 0.8433
C -1.3845 -0.5879 -4.8477
C -1.6033 -0.7707 -3.5465
C 1.4582 1.0404 -1.0906
H 2.8663 2.5926 -0.6058
H 2.2063 -1.0911 4.4703
H 2.0946 2.8288 1.7743
H -2.1375 -0.1762 0.5576
N -1.6543 1.5436 -0.5546
H -2.2630 -1.5733 -3.2270
F 0.8449 -2.5307 4.2249
C 2.3558 1.7687 -0.1058
H -2.5705 1.5076 -2.4200
C -0.4581 -2.3824 1.3021